Bond dissociation enthalpies of C=CCNC(=O)OCC(=O)OC (calculated, isolated molecules, 298.15 K, from a machine-learned potential, ±0.5 kcal/mol)

bond: radicals formed; bond dissociation enthalpy (kcal/mol)
C-C: [CH]=C (vinyl radical) + [CH2]NC(=O)OCC(=O)OC; 94.6
C-N: [CH2]C=C (allyl radical) + COC(=O)COC([NH])=O; 81.9
C-N: C=CC[NH] + COC(=O)CO[C]=O; 104.0
C-O: C=CCN[C]=O + COC(=O)C[O]; 101.5
C-O: C=CCNC([O])=O + [CH2]C(=O)OC; 83.5
C-C: [CH2]OC(=O)NCC=C + CO[C]=O; 91.2
C-O: C=CCNC(=O)OC[C]=O + C[O] (methoxy radical); 100.2
C-O: C=CCNC(=O)OCC([O])=O + [CH3] (methyl radical); 89.2
C-H: [CH]=CCNC(=O)OCC(=O)OC + [H] (hydrogen atom); 111.6
C-H: C=[C]CNC(=O)OCC(=O)OC + [H] (hydrogen atom); 109.8
C-H: C=C[CH]NC(=O)OCC(=O)OC + [H] (hydrogen atom); 79.8
N-H: C=CC[N]C(=O)OCC(=O)OC + [H] (hydrogen atom); 107.9
C-H: C=CCNC(=O)O[CH]C(=O)OC + [H] (hydrogen atom); 92.3
C-H: [CH2]OC(=O)COC(=O)NCC=C + [H] (hydrogen atom); 100.1